**Calculated dissociation curves (isolated molecules, molecules kept rigid in the shapes that they have in contact, zero with the same shapes far apart, from a machine-learned potential, ±0.4 kJ/mol)**

ammonium ([NH4+]) and indole (c1ccc2[nH]ccc2c1), H···C:

distance (Å): energy (kJ/mol)
1.84: -76.1
2.04: -100.9
2.24: -106.8
2.44: -103.1
2.64: -95.1
2.94: -80.9
3.24: -67.6
3.74: -50.0
4.24: -37.6
5.24: -22.3
6.24: -13.9
8.24: -6.6

hydrogen chloride (Cl) and pyridine (c1ccncc1), H···N:

1.31: -15.7
1.51: -38.4
1.71: -43.2
1.91: -40.6
2.11: -35.2
2.41: -26.6
2.71: -19.4
3.21: -11.5
3.71: -7.1
4.71: -3.2
5.71: -1.6
7.71: -0.6